Electron affinities of radicals, computed (isolated molecules, 298.15 K, ±2 kJ/mol)

radical: anion; electron affinity (kJ/mol)
- C=C(C=CSC)c1ccc([NH])cc1: C=C(C=CSC)c1ccc([NH-])cc1; 183